Calculated binding of pairs of molecules (isolated molecules, best geometry found, against the relaxed molecules far apart, ±0.1 kcal/mol)

pair                                                energy gained on contact (kcal/mol)  closest contact
CN(C)/C=C/[SiH3] with CC (ethane)                   2.5                                  H···H 2.57 Å
O[C@@H]([SiH3])/C=C/Br with ClC(Cl)Cl (chloroform)  5.3                                  C···H 2.67 Å
CSC[S@@](C)=O with OC=O                             15.2                                 O···H 1.65 Å

25
CN(C)/C=C/[SiH3] and CC, energy gained on contact 2.5 kcal/mol
C 0.292 0.036 -2.494
N -0.751 -0.284 -1.549
C -0.991 -1.694 -1.326
C -0.975 0.580 -0.511
C -0.429 1.803 -0.324
Si -0.933 2.844 1.099
H 0.257 -0.676 -3.315
H 0.133 1.035 -2.895
H 1.289 0.000 -2.038
H -1.215 -2.182 -2.274
H -0.130 -2.198 -0.872
H -1.848 -1.814 -0.667
H -1.701 0.203 0.203
H 0.315 2.159 -1.028
H -1.612 4.093 0.687
H -1.867 2.062 1.940
H 0.225 3.245 1.928
C 0.665 -1.228 2.167
C 1.822 -1.077 1.190
H -0.263 -1.466 1.648
H 0.854 -2.024 2.886
H 0.500 -0.307 2.724
H 2.752 -0.860 1.714
H 1.635 -0.261 0.493
H 1.976 -1.989 0.613

18
O[C@@H]([SiH3])/C=C/Br and ClC(Cl)Cl, energy gained on contact 5.3 kcal/mol
O -1.003 1.634 -0.226
C 0.330 1.154 -0.405
Si 1.465 2.654 -0.184
C 0.662 0.080 0.583
C 1.228 -1.069 0.228
Br 1.660 -2.418 1.475
H -1.605 0.887 -0.304
H 0.468 0.763 -1.421
H 1.058 3.725 -1.110
H 2.847 2.228 -0.480
H 1.376 3.120 1.212
H 0.424 0.281 1.622
H 1.475 -1.334 -0.789
Cl -1.782 -1.727 -1.630
C -1.976 -2.366 0.004
Cl -2.848 -3.888 -0.019
Cl -2.790 -1.185 1.028
H -0.990 -2.539 0.415

19
CSC[S@@](C)=O and OC=O, energy gained on contact 15.2 kcal/mol
C 1.173 0.707 2.233
S 2.214 0.649 0.760
C 1.186 -0.385 -0.278
S -0.201 0.550 -0.970
C 0.723 1.436 -2.217
O -1.025 -0.437 -1.751
H 1.035 -0.291 2.637
H 0.205 1.144 2.007
H 1.698 1.329 2.953
H 1.777 -0.787 -1.100
H 0.727 -1.189 0.293
H 0.020 2.083 -2.733
H 1.145 0.709 -2.908
H 1.496 2.027 -1.730
O -2.887 -1.603 -0.283
C -2.467 -1.592 0.962
O -1.423 -1.122 1.357
H -2.203 -1.163 -0.862
H -3.192 -2.069 1.628